Conformers, computed (isolated molecules, atoms numbered as in the SMILES, hydrogens last, machine-learned potential, ±0.004 eV)

CCc1ncccc1N(C)C

conformer	shape	ΔE (eV)
1	C1-C2-C3-N4 35°; C7-C8-N9-C10 111°	0.000
2	C1-C2-C3-N4 65°; C7-C8-N9-C10 19°	0.001
3	C1-C2-C3-N4 -91°; C7-C8-N9-C10 -100°	0.017
4	C1-C2-C3-N4 -73°; C7-C8-N9-C10 -104°	0.139

FC(F)[C@]12CSCC[C@@H]1CSC2

conformer	shape	ΔE (eV)
1	F1-C2-C4-C5 -59°; C2 on C4 axial; C12 on C4 equatorial; C10 on C9 equatorial	0.000
2	F1-C2-C4-C5 73°; C2 on C4 axial; C12 on C4 equatorial; C10 on C9 equatorial	0.057
3	F1-C2-C4-C5 60°	0.166
4	F1-C2-C4-C5 -160°; C2 on C4 axial; C12 on C4 equatorial; C10 on C9 equatorial	0.188
5	F1-C2-C4-C5 -63°	0.295

CC(=O)O[C@H](CCC(=O)O)P(C)C

conformer	shape	ΔE (eV)
1	C1-C2-O4-C5 177°; C2-O4-C5-C6 -92°; O4-C5-C6-C7 78°; C5-C6-C7-C8 -82°; C6-C7-C8-O9 -11°	0.000
2	C1-C2-O4-C5 -178°; C2-O4-C5-C6 -130°; O4-C5-C6-C7 64°; C5-C6-C7-C8 -180°; C6-C7-C8-O9 -1°	0.003
3	C1-C2-O4-C5 -178°; C2-O4-C5-C6 -129°; O4-C5-C6-C7 55°; C5-C6-C7-C8 -81°; C6-C7-C8-O9 -44°	0.006
4	C1-C2-O4-C5 171°; C2-O4-C5-C6 -131°; O4-C5-C6-C7 45°; C5-C6-C7-C8 48°; C6-C7-C8-O9 -123°	0.017
5	C1-C2-O4-C5 180°; C2-O4-C5-C6 -85°; O4-C5-C6-C7 168°; C5-C6-C7-C8 179°; C6-C7-C8-O9 -6°	0.028

N#CCC(=O)OCCCl

conformer	shape	ΔE (eV)
1	C2-C3-C4-O5 -4°; C3-C4-O6-C7 178°; C4-O6-C7-C8 -77°; O6-C7-C8-Cl9 -61°	0.000
2	C2-C3-C4-O5 -135°; C3-C4-O6-C7 179°; C4-O6-C7-C8 -77°; O6-C7-C8-Cl9 -61°	0.005
3	C2-C3-C4-O5 -128°; C3-C4-O6-C7 179°; C4-O6-C7-C8 -172°; O6-C7-C8-Cl9 67°	0.010
4	C2-C3-C4-O5 4°; C3-C4-O6-C7 -178°; C4-O6-C7-C8 -81°; O6-C7-C8-Cl9 -175°	0.017
5	C2-C3-C4-O5 -4°; C3-C4-O6-C7 178°; C4-O6-C7-C8 -177°; O6-C7-C8-Cl9 67°	0.018

15
N#CCC(=O)OCCCl conformer 1, 0.000 eV
N 0.98 2.93 2.88
C 1.05 1.93 2.32
C 1.15 0.64 1.64
C 0.41 0.62 0.32
O -0.26 1.50 -0.13
O 0.61 -0.57 -0.27
C -0.07 -0.75 -1.52
C -1.53 -1.07 -1.33
Cl -1.75 -2.57 -0.41
H 2.20 0.40 1.46
H 0.75 -0.15 2.27
H 0.03 0.15 -2.12
H 0.45 -1.58 -2.00
H -2.00 -1.21 -2.30
H -2.03 -0.27 -0.79

15
N#CCC(=O)OCCCl conformer 2, 0.005 eV
N 1.12 2.95 -2.11
C 1.14 2.45 -1.07
C 1.16 1.83 0.26
C 0.04 0.83 0.46
O -0.64 0.78 1.45
O -0.05 -0.00 -0.57
C -1.06 -1.02 -0.47
C -0.64 -2.15 0.44
Cl 0.83 -2.95 -0.15
H 1.07 2.60 1.02
H 2.10 1.31 0.39
H -1.20 -1.37 -1.49
H -1.98 -0.58 -0.09
H -0.44 -1.79 1.45
H -1.43 -2.89 0.48

15
N#CCC(=O)OCCCl conformer 3, 0.010 eV
N 1.59 -2.90 -1.29
C 1.79 -2.03 -0.56
C 2.08 -0.92 0.34
C 1.22 0.30 0.05
O 1.65 1.41 -0.12
O -0.08 -0.03 0.04
C -0.98 1.06 -0.20
C -2.37 0.55 0.01
Cl -2.66 0.15 1.72
H 3.12 -0.62 0.25
H 1.89 -1.24 1.36
H -0.74 1.89 0.47
H -0.85 1.40 -1.23
H -2.56 -0.35 -0.57
H -3.09 1.32 -0.26

15
N#CCC(=O)OCCCl conformer 4, 0.017 eV
N -3.33 -2.28 1.32
C -2.75 -1.55 0.64
C -2.07 -0.60 -0.22
C -0.56 -0.60 -0.02
O 0.04 -1.33 0.71
O -0.02 0.35 -0.79
C 1.42 0.44 -0.74
C 1.84 1.23 0.48
Cl 3.61 1.45 0.42
H -2.45 0.41 -0.04
H -2.27 -0.83 -1.26
H 1.70 0.96 -1.65
H 1.85 -0.56 -0.72
H 1.39 2.21 0.49
H 1.61 0.69 1.39

NC=C=Cc1ccc(F)cc1

conformer	shape	ΔE (eV)
1	H12-N1-C2-C3 -17°; C3-C4-C5-C6 1°	0.000
2	H12-N1-C2-C3 -144°; C3-C4-C5-C6 -178°	0.005

19
NC=C=Cc1ccc(F)cc1 conformer 1, 0.000 eV
N -3.44 1.40 1.24
C -2.90 1.05 -0.01
C -2.03 0.10 -0.24
C -1.10 -0.80 -0.46
C 0.35 -0.58 -0.33
C 0.87 0.65 0.09
C 2.24 0.84 0.21
C 3.08 -0.22 -0.09
F 4.41 -0.04 0.03
C 2.61 -1.44 -0.51
C 1.23 -1.62 -0.62
H -3.30 0.68 1.93
H -4.41 1.66 1.19
H -3.21 1.69 -0.83
H -1.40 -1.80 -0.78
H 0.19 1.46 0.32
H 2.65 1.78 0.53
H 3.30 -2.24 -0.73
H 0.84 -2.57 -0.94

19
NC=C=Cc1ccc(F)cc1 conformer 2, 0.005 eV
N -2.87 0.06 -2.86
C -2.75 0.33 -1.48
C -1.92 -0.26 -0.66
C -1.12 -0.88 0.18
C 0.21 -0.41 0.60
C 0.97 -1.18 1.47
C 2.24 -0.77 1.88
C 2.72 0.44 1.41
F 3.93 0.85 1.80
C 1.98 1.24 0.55
C 0.73 0.81 0.15
H -3.07 0.89 -3.40
H -2.08 -0.44 -3.23
H -3.47 1.04 -1.10
H -1.44 -1.82 0.62
H 0.58 -2.13 1.82
H 2.84 -1.36 2.55
H 2.40 2.18 0.21
H 0.14 1.42 -0.52

CS(=O)(=O)N1CCN(Br)CC1

conformer	shape	ΔE (eV)
1	C1-S2-N5-C6 -70°; S2 on N5 equatorial; Br9 on N8 axial	0.000
2	C1-S2-N5-C6 141°; S2 on N5 equatorial; Br9 on N8 equatorial	0.032
3	C1-S2-N5-C6 91°; S2 on N5 axial; Br9 on N8 axial	0.059
4	C1-S2-N5-C6 85°; S2 on N5 equatorial; Br9 on N8 axial	0.089
5	C1-S2-N5-C6 -79°; S2 on N5 axial; Br9 on N8 axial	0.114